Calculated electron affinities of radicals (gas phase, 298.15 K, machine-learned potential, ±3 kJ/mol):

| radical | anion | electron affinity (kJ/mol) |
| --- | --- | --- |
| [CH2]S(=O)(=O)c1cccc2ccc(N)cc12 | [CH2-]S(=O)(=O)c1cccc2ccc(N)cc12 | 229 |
| CS(=O)(=O)c1cccc2ccc([NH])cc12 | CS(=O)(=O)c1cccc2ccc([NH-])cc12 | 236 |